## Conformers, calculated (isolated molecules, atoms numbered as in the SMILES, hydrogens last, machine-learned potential, ±0.4 kJ/mol)

### C[Si](C)(C)[C@](O)(C#N)CCc1ccccc1

conformer: shape | ΔE (kJ/mol)
- 1: C1-Si2-C5-O6 173°; Si2-C5-O6-H26 179°; Si2-C5-C9-C10 167°; C5-C9-C10-C11 58°; C9-C10-C11-C12 -104° | 0.00
- 2: C1-Si2-C5-O6 180°; Si2-C5-O6-H26 -171°; Si2-C5-C9-C10 -178°; C5-C9-C10-C11 -177°; C9-C10-C11-C12 96° | 6.69
- 3: C1-Si2-C5-O6 -76°; Si2-C5-O6-H26 177°; Si2-C5-C9-C10 63°; C5-C9-C10-C11 176°; C9-C10-C11-C12 84° | 10.88
- 4: C1-Si2-C5-O6 -180°; Si2-C5-O6-H26 -172°; Si2-C5-C9-C10 -178°; C5-C9-C10-C11 -175°; C9-C10-C11-C12 163° | 13.30
- 5: C1-Si2-C5-O6 -59°; Si2-C5-O6-H26 55°; Si2-C5-C9-C10 178°; C5-C9-C10-C11 177°; C9-C10-C11-C12 89° | 14.84

### C[Si](C)(C)[C@](O)(C#N)CO

- 1: C1-Si2-C5-O6 -61°; Si2-C5-O6-H20 166°; Si2-C5-C9-O10 -174°; C5-C9-O10-H23 -74°; hydrogen bond O6-H···O10 2.27 Å | 0.00
- 2: C1-Si2-C5-O6 75°; Si2-C5-O6-H20 -164°; Si2-C5-C9-O10 -56°; C5-C9-O10-H23 -53° | 6.66
- 3: C1-Si2-C5-O6 61°; Si2-C5-O6-H20 170°; Si2-C5-C9-O10 -173°; C5-C9-O10-H23 171°; hydrogen bond O6-H···O10 2.21 Å | 7.25
- 4: C1-Si2-C5-O6 -61°; Si2-C5-O6-H20 -70°; Si2-C5-C9-O10 -180°; C5-C9-O10-H23 52° | 10.96
- 5: C1-Si2-C5-O6 72°; Si2-C5-O6-H20 75°; Si2-C5-C9-O10 -60°; C5-C9-O10-H23 -164° | 12.41

### C[Si](C)(C)[C@](O)(C#N)C[N+](=O)[O-]

- 1: C1-Si2-C5-O6 -61°; Si2-C5-O6-H22 -180°; Si2-C5-C9-N10 177°; C5-C9-N10-O11 -160°; hydrogen bond O6-H···O12 2.05 Å | 0.00
- 2: C1-Si2-C5-O6 -176°; Si2-C5-O6-H22 82°; Si2-C5-C9-N10 -56°; C5-C9-N10-O11 120°; hydrogen bond O6-H···O12 2.04 Å | 7.64
- 3: C1-Si2-C5-O6 -169°; Si2-C5-O6-H22 -174°; Si2-C5-C9-N10 -63°; C5-C9-N10-O11 -93° | 13.41
- 4: C1-Si2-C5-O6 -66°; Si2-C5-O6-H22 -61°; Si2-C5-C9-N10 55°; C5-C9-N10-O11 -101° | 18.43